# Isomers, calculated (gas phase, 298.15 K)

## C6H7NO (±0.8 kJ/mol)

isomer: ΔH relative to the lowest isomer listed (kJ/mol)
- C#CC/N=C/C(C)=O: 0.0
- C#CC/N=C\C(C)=O: 24.7

## C7H13BO3 (±2 kJ/mol)

- CC(=O)[C@@H]1CC[C@H](B(O)O)C1: 0.0
- CC(C)CC(=O)/C=C\B(O)O: 45.9
- OB(O)[C@@]12CCC[C@@H]1OCC2: 47.4
- CC(C)/C=C/[C@@H](C=O)B(O)O: 80.7
- OB(O)CO/C=C/C1CCC1: 188.3
- COC[C@@H]1C[C@H]1/C=C\B(O)O: 191.7

## C5H7BrO2S (±0.8 kJ/mol)

- CS[C@@H](O)/C=C/C(=O)Br: 0.0
- CS[C@@H](O)/C=C\C(=O)Br: 14.2

## C14H9N3O (±3 kJ/mol)

- N#Cc1ccc(-c2cc(-c3ccco3)[nH]n2)cc1: 0.0
- O=C(c1ccc2ccccc2c1)c1cnncn1: 12.5
- O=C(c1cnncn1)c1cccc2ccccc12: 23.9

## C5H7F3OS (±0.8 kJ/mol)

- CSCO/C=C/C(F)(F)F: 0.0
- CSCO/C=C\C(F)(F)F: 7.0

## C8H10OS (±0.8 kJ/mol)

- CCO/C=C\c1cccs1: 0.0
- CCO/C=C/c1cccs1: 1.6

## C15H24N2O3SSi (±1.3 kJ/mol)

- C[Si](C)(C)[C@@H]1c2cccnc2[C@@H](S(N)(=O)=O)CCC[C@H]1C=O: 0.0
- C[Si](C)(C)[C@@H]1c2cccnc2[C@H](S(N)(=O)=O)CCC[C@H]1C=O: 7.7
- C[Si](C)(C)[C@@H]1c2cccnc2[C@H](S(N)(=O)=O)CCC[C@@H]1C=O: 9.3
- C[Si](C)(C)[C@@H]1c2cccnc2[C@@H](S(N)(=O)=O)CCC[C@@H]1C=O: 12.7

## C6H8O2 (±0.8 kJ/mol)

- C=C/C=C\OC(C)=O: 0.0
- C=C/C=C/OC(C)=O: 0.2